## Conformers of Cc1c(F)ccnc1O[C@@H]1CCc2ccc([Si](C)(C)C)cc21 (computed, gas phase, atoms numbered as in the SMILES, hydrogens last, ±0.4 kJ/mol)

conformer: shape, energy above the lowest (kJ/mol)
1: N7-C8-O9-C10 8°; C8-O9-C10-C11 -168°; C15-C16-Si17-C18 -4°, 0.00
2: N7-C8-O9-C10 6°; C8-O9-C10-C11 -168°; C15-C16-Si17-C18 74°, 0.19
3: N7-C8-O9-C10 6°; C8-O9-C10-C11 -167°; C15-C16-Si17-C18 45°, 0.56
4: N7-C8-O9-C10 8°; C8-O9-C10-C11 -168°; C15-C16-Si17-C18 150°, 0.92
5: N7-C8-O9-C10 -2°; C8-O9-C10-C11 -79°; C15-C16-Si17-C18 112°, 2.83